Tautomers (calculated, gas phase, 298.15 K, ±0.4 kcal/mol):

{"tautomer_a": "CC(=O)CC#CCC(N)=O", "tautomer_b": "C=C(O)CC#CCC(N)=O", "delta_h_a_to_b_kcal_per_mol": 13.4, "delta_g_a_to_b_kcal_per_mol": 13.9}
{"tautomer_a": "CC(=O)CC#CCC(N)=O", "tautomer_b": "C=C(O)CC#CCC(=N)O", "delta_h_a_to_b_kcal_per_mol": 25.3, "delta_g_a_to_b_kcal_per_mol": 26.0}
{"tautomer_a": "CC(=O)CC#CCC(N)=O", "tautomer_b": "CC(=O)CC#CC=C(N)O", "delta_h_a_to_b_kcal_per_mol": 16.2, "delta_g_a_to_b_kcal_per_mol": 16.5}
{"tautomer_a": "CC(=O)CC#CCC(N)=O", "tautomer_b": "CC(O)=CC#CCC(N)=O", "delta_h_a_to_b_kcal_per_mol": 5.0, "delta_g_a_to_b_kcal_per_mol": 5.2}
{"tautomer_a": "CC(=O)CC#CCC=O", "tautomer_b": "CC(O)=CC#CCC=O", "delta_h_a_to_b_kcal_per_mol": 0.6, "delta_g_a_to_b_kcal_per_mol": 2.1}
{"tautomer_a": "CC(=O)CC#CCC=O", "tautomer_b": "CC(=O)CC#CC=CO", "delta_h_a_to_b_kcal_per_mol": 1.2, "delta_g_a_to_b_kcal_per_mol": 1.8}
{"tautomer_a": "CC(=O)CC#CCC=O", "tautomer_b": "CC(O)=CC#CC=CO", "delta_h_a_to_b_kcal_per_mol": 3.2, "delta_g_a_to_b_kcal_per_mol": 4.5}
{"tautomer_a": "CC(=O)CC#CCC=O", "tautomer_b": "C=C(O)CC#CCC=O", "delta_h_a_to_b_kcal_per_mol": 10.5, "delta_g_a_to_b_kcal_per_mol": 11.9}
{"tautomer_a": "CC(=O)CC#CCCN", "tautomer_b": "CC(O)=CC#CCCN", "delta_h_a_to_b_kcal_per_mol": 6.0, "delta_g_a_to_b_kcal_per_mol": 6.4}
{"tautomer_a": "CC(=O)CC#CCCN", "tautomer_b": "C=C(O)CC#CCCN", "delta_h_a_to_b_kcal_per_mol": 11.3, "delta_g_a_to_b_kcal_per_mol": 12.0}
{"tautomer_a": "CC(=O)CC#CCCl", "tautomer_b": "C=C(O)CC#CCCl", "delta_h_a_to_b_kcal_per_mol": 11.1, "delta_g_a_to_b_kcal_per_mol": 11.7}
{"tautomer_a": "CC(=O)CC#CCCl", "tautomer_b": "CC(O)=CC#CCCl", "delta_h_a_to_b_kcal_per_mol": 2.6, "delta_g_a_to_b_kcal_per_mol": 3.3}
{"tautomer_a": "CC(=O)CC#CCO", "tautomer_b": "CC(O)=CC#CCO", "delta_h_a_to_b_kcal_per_mol": 2.2, "delta_g_a_to_b_kcal_per_mol": 2.8}
{"tautomer_a": "CC(=O)CC#CCO", "tautomer_b": "C=C(O)CC#CCO", "delta_h_a_to_b_kcal_per_mol": 11.1, "delta_g_a_to_b_kcal_per_mol": 11.7}
{"tautomer_a": "CC(=O)CC#CCS(C)(=O)=O", "tautomer_b": "C=C(O)CC#CCS(C)(=O)=O", "delta_h_a_to_b_kcal_per_mol": 11.2, "delta_g_a_to_b_kcal_per_mol": 12.1}
{"tautomer_a": "CC(=O)CC#CCS(C)(=O)=O", "tautomer_b": "CC(O)=CC#CCS(C)(=O)=O", "delta_h_a_to_b_kcal_per_mol": 1.5, "delta_g_a_to_b_kcal_per_mol": 2.5}
{"tautomer_a": "CC(=O)CC#CCc1ccc(N)cc1", "tautomer_b": "CC(O)=CC#CCc1ccc(N)cc1", "delta_h_a_to_b_kcal_per_mol": 2.7, "delta_g_a_to_b_kcal_per_mol": 3.2}
{"tautomer_a": "CC(=O)CC#CCc1ccc(N)cc1", "tautomer_b": "C=C(O)CC#CCc1ccc(N)cc1", "delta_h_a_to_b_kcal_per_mol": 12.2, "delta_g_a_to_b_kcal_per_mol": 12.5}
{"tautomer_a": "CC(=O)CC#CF", "tautomer_b": "C=C(O)CC#CF", "delta_h_a_to_b_kcal_per_mol": 10.9, "delta_g_a_to_b_kcal_per_mol": 11.5}
{"tautomer_a": "CC(=O)CC#CF", "tautomer_b": "CC(O)=CC#CF", "delta_h_a_to_b_kcal_per_mol": 3.1, "delta_g_a_to_b_kcal_per_mol": 3.7}